Proton affinities (calculated, gas phase, 298.15 K, from a machine-learned potential, ±1.9 kJ/mol)

OCSSCO

| ion formed | atom | proton affinity (kJ/mol) |
| --- | --- | --- |
| OCSSC[OH2+] | O | 830 |
| OCS[SH+]CO | S | 792 |

CS(=O)(=O)CCCS

| ion formed | atom | proton affinity (kJ/mol) |
| --- | --- | --- |
| CS(=O)(=[OH+])CCCS | O | 845 |
| CS(=O)(=O)CCC[SH2+] | S | 842 |

CC(=C=O)N(C)C

| ion formed | atom | proton affinity (kJ/mol) |
| --- | --- | --- |
| CC(=C=O)[NH+](C)C | N | 918 |
| CC(=C=[OH+])N(C)C | O | 810 |

OOC1CCCC(O)C1

| ion formed | atom | proton affinity (kJ/mol) |
| --- | --- | --- |
| OOC1CCCC([OH2+])C1 | O | 862 |